# Conformers (calculated, isolated molecules, atoms numbered as in the SMILES, hydrogens last, ±0.1 kcal/mol)

## C#C[C@H]1C[C@](C(=C)/C=C/NN)(C(=O)O)[C@@]1(C=C)NO

conformer	shape	energy above the lowest (kcal/mol)
1	C4-C5-C6-C7 -30°; C5-C6-C8-C9 -137°; C8-C9-N10-N11 -14°; C9-N10-N11-H29 -38°; C4-C5-C12-O13 -8°	0.00
2	C4-C5-C6-C7 128°; C5-C6-C8-C9 -9°; C8-C9-N10-N11 17°; C9-N10-N11-H29 -80°; C4-C5-C12-O13 -5°	1.96
3	C4-C5-C6-C7 -28°; C5-C6-C8-C9 -150°; C8-C9-N10-N11 -14°; C9-N10-N11-H29 -39°; C4-C5-C12-O13 -25°	2.45
4	C4-C5-C6-C7 -30°; C5-C6-C8-C9 15°; C8-C9-N10-N11 -139°; C9-N10-N11-H29 -88°; C4-C5-C12-O13 -15°	2.96
5	C4-C5-C6-C7 -26°; C5-C6-C8-C9 -147°; C8-C9-N10-N11 147°; C9-N10-N11-H29 86°; C4-C5-C12-O13 171°	3.60

## C#C[C@H]1C[C@](C(=C)/C=C\NN)(C(=O)O)[C@]1(C=C)NO

conformer	shape	energy above the lowest (kcal/mol)
1	C4-C5-C6-C7 -6°; C5-C6-C8-C9 143°; C8-C9-N10-N11 -31°; C9-N10-N11-H29 91°; C4-C5-C12-O13 -84°; hydrogen bond N18-H···O13 2.01 Å	0.00
2	C4-C5-C6-C7 -12°; C5-C6-C8-C9 -140°; C8-C9-N10-N11 149°; C9-N10-N11-H29 -88°; C4-C5-C12-O13 -81°; hydrogen bond N18-H···O13 2.02 Å	0.22
3	C4-C5-C6-C7 141°; C5-C6-C8-C9 -32°; C8-C9-N10-N11 153°; C9-N10-N11-H29 -94°; C4-C5-C12-O13 11°; hydrogen bond N10-H···O13 2.10 Å	0.31
4	C4-C5-C6-C7 -15°; C5-C6-C8-C9 110°; C8-C9-N10-N11 -150°; C9-N10-N11-H29 -80°; C4-C5-C12-O13 79°	0.64
5	C4-C5-C6-C7 165°; C5-C6-C8-C9 143°; C8-C9-N10-N11 -31°; C9-N10-N11-H29 83°; C4-C5-C12-O13 -143°	3.93

## C#C[C@H]1C[C@](C(=O)NC)(S(N)(=O)=O)[C@@](F)(CN)[C@]1(C=O)C(F)(F)F

conformer	shape	energy above the lowest (kcal/mol)
1	C4-C5-C6-O7 107°; C5-C6-N8-C9 174°; C4-C5-S10-N11 168°; C5-S10-N11-H33 -71°; C5-C14-C16-N17 -64°; hydrogen bond N8-H···O12 1.98 Å; hydrogen bond N11-H···N17 1.93 Å	0.00
2	C4-C5-C6-O7 -152°; C5-C6-N8-C9 174°; C4-C5-S10-N11 -173°; C5-S10-N11-H33 70°; C5-C14-C16-N17 -77°; hydrogen bond N8-H···O20 2.17 Å; hydrogen bond N11-H···O7 2.13 Å; hydrogen bond N17-H···O7 2.16 Å	0.98
3	C4-C5-C6-O7 -10°; C5-C6-N8-C9 180°; C4-C5-S10-N11 76°; C5-S10-N11-H33 -63°; C5-C14-C16-N17 -65°; hydrogen bond N8-H···N17 1.83 Å	1.61
4	C4-C5-C6-O7 -165°; C5-C6-N8-C9 177°; C4-C5-S10-N11 -165°; C5-S10-N11-H33 -84°; C5-C14-C16-N17 72°; hydrogen bond N8-H···O20 2.03 Å	1.67
5	C4-C5-C6-O7 17°; C5-C6-N8-C9 176°; C4-C5-S10-N11 -50°; C5-S10-N11-H33 136°; C5-C14-C16-N17 69°; hydrogen bond N8-H···O13 2.03 Å	2.12

## C#C[C@H]1C[C@](C(=O)NC)(S(N)(=O)=O)[C@@](F)(CN)[C@@]1(C=O)C(F)(F)F

conformer	shape	energy above the lowest (kcal/mol)
1	C4-C5-C6-O7 166°; C5-C6-N8-C9 -168°; C4-C5-S10-N11 -168°; C5-S10-N11-H33 -73°; C5-C14-C16-N17 -71°; hydrogen bond N11-H···N17 2.29 Å; hydrogen bond N17-H···O7 2.10 Å	0.00
2	C4-C5-C6-O7 126°; C5-C6-N8-C9 177°; C4-C5-S10-N11 170°; C5-S10-N11-H33 49°; C5-C14-C16-N17 -44°; hydrogen bond N8-H···O13 2.05 Å; hydrogen bond N11-H···N17 1.97 Å	2.82
3	C4-C5-C6-O7 0°; C5-C6-N8-C9 -180°; C4-C5-S10-N11 -167°; C5-S10-N11-H33 -117°; C5-C14-C16-N17 -69°; hydrogen bond N8-H···N17 1.90 Å	3.05
4	C4-C5-C6-O7 11°; C5-C6-N8-C9 -176°; C4-C5-S10-N11 68°; C5-S10-N11-H33 -117°; C5-C14-C16-N17 56°; hydrogen bond N8-H···O13 2.05 Å; hydrogen bond N17-H···O7 2.18 Å	3.20
5	C4-C5-C6-O7 117°; C5-C6-N8-C9 179°; C4-C5-S10-N11 -46°; C5-S10-N11-H33 138°; C5-C14-C16-N17 -157°; hydrogen bond N8-H···O12 2.02 Å	3.42

## C#C[C@H]1C[C@H](C(=O)O)C[C@H]1/C(F)=N/C[C@@]1(O)CCCC[C@H]1Cl

conformer	shape	energy above the lowest (kcal/mol)
1	C4-C5-C6-O7 -100°; C5-C6-O8-H28 -177°; C9-C10-C11-F12 179°; C11-N13-C14-C15 149°; N13-C14-C15-O16 55°; C14 on C15 equatorial; O16 on C15 axial; Cl22 on C21 axial; hydrogen bond O16-H···N13 2.18 Å	0.00
2	C4-C5-C6-O7 -30°; C5-C6-O8-H28 176°; C9-C10-C11-F12 -55°; C11-N13-C14-C15 133°; N13-C14-C15-O16 56°; C14 on C15 equatorial; O16 on C15 axial; Cl22 on C21 axial; hydrogen bond O16-H···N13 2.20 Å	0.08
3	C4-C5-C6-O7 -98°; C5-C6-O8-H28 -177°; C9-C10-C11-F12 -37°; C11-N13-C14-C15 154°; N13-C14-C15-O16 57°; C14 on C15 equatorial; O16 on C15 axial; Cl22 on C21 axial; hydrogen bond O16-H···N13 2.21 Å	0.30
4	C4-C5-C6-O7 -103°; C5-C6-O8-H28 -177°; C9-C10-C11-F12 179°; C11-N13-C14-C15 -155°; N13-C14-C15-O16 -178°; C14 on C15 axial; O16 on C15 equatorial; Cl22 on C21 equatorial	3.09
5	C4-C5-C6-O7 -99°; C5-C6-O8-H28 -177°; C9-C10-C11-F12 -1°; C11-N13-C14-C15 -161°; N13-C14-C15-O16 -50°; C14 on C15 equatorial; O16 on C15 axial; Cl22 on C21 axial; hydrogen bond O16-H···N13 2.11 Å	3.17

## C#C[C@H]1C[C@H](C(C)(C)COCC)[C@H]1N

conformer	shape	energy above the lowest (kcal/mol)
1	C4-C5-C6-C7 176°; C5-C6-C9-O10 56°; C6-C9-O10-C11 -180°; C9-O10-C11-C12 180°; C5-C13-N14-H34 -180°	0.00
2	C4-C5-C6-C7 -61°; C5-C6-C9-O10 -179°; C6-C9-O10-C11 -172°; C9-O10-C11-C12 -73°; C5-C13-N14-H34 64°	1.13
3	C4-C5-C6-C7 -51°; C5-C6-C9-O10 179°; C6-C9-O10-C11 180°; C9-O10-C11-C12 -180°; C5-C13-N14-H34 -68°	1.56
4	C4-C5-C6-C7 167°; C5-C6-C9-O10 59°; C6-C9-O10-C11 178°; C9-O10-C11-C12 -180°; C5-C13-N14-H34 -70°	1.67